Computed conformers (isolated molecules, atoms numbered as in the SMILES, hydrogens last, machine-learned potential, ±0.004 eV):

CS(=O)(=O)CC=C=Cc1ccc(C(F)(F)F)cc1

| conformer | shape | ΔE (eV) |
| --- | --- | --- |
| 1 | C1-S2-C5-C6 -179°; S2-C5-C6-C7 106°; C7-C8-C9-C10 8°; C11-C12-C13-F14 -180° | 0.000 |
| 2 | C1-S2-C5-C6 -72°; S2-C5-C6-C7 110°; C7-C8-C9-C10 165°; C11-C12-C13-F14 103° | 0.008 |
| 3 | C1-S2-C5-C6 76°; S2-C5-C6-C7 -95°; C7-C8-C9-C10 -166°; C11-C12-C13-F14 -158° | 0.010 |
| 4 | C1-S2-C5-C6 -71°; S2-C5-C6-C7 111°; C7-C8-C9-C10 164°; C11-C12-C13-F14 77° | 0.010 |
| 5 | C1-S2-C5-C6 -63°; S2-C5-C6-C7 118°; C7-C8-C9-C10 -178°; C11-C12-C13-F14 140° | 0.015 |

O=[N+]([O-])C[P@@H]CCO

| conformer | shape | ΔE (eV) |
| --- | --- | --- |
| 1 | O1-N2-C4-P5 -85°; N2-C4-P5-C6 -58°; C4-P5-C6-C7 -92°; P5-C6-C7-O8 57°; C6-C7-O8-H16 -178° | 0.000 |
| 2 | O1-N2-C4-P5 97°; N2-C4-P5-C6 -46°; C4-P5-C6-C7 -175°; P5-C6-C7-O8 -58°; C6-C7-O8-H16 178° | 0.029 |
| 3 | O1-N2-C4-P5 -78°; N2-C4-P5-C6 -47°; C4-P5-C6-C7 178°; P5-C6-C7-O8 -59°; C6-C7-O8-H16 -67° | 0.039 |
| 4 | O1-N2-C4-P5 -81°; N2-C4-P5-C6 -46°; C4-P5-C6-C7 -68°; P5-C6-C7-O8 -52°; C6-C7-O8-H16 -180° | 0.042 |
| 5 | O1-N2-C4-P5 94°; N2-C4-P5-C6 69°; C4-P5-C6-C7 58°; P5-C6-C7-O8 -62°; C6-C7-O8-H16 -44°; hydrogen bond O8-H···O3 2.15 Å | 0.046 |

CSc1nc(NC(=O)c2ncns2)nnc1NC(=O)c1nnn[nH]1

| conformer | shape | ΔE (eV) |
| --- | --- | --- |
| 1 | C1-S2-C3-N4 -5°; N4-C5-N6-C7 1°; C5-N6-C7-O8 -1°; N6-C7-C9-N10 0°; N15-C16-N17-C18 -124° | 0.000 |
| 2 | C1-S2-C3-N4 0°; N4-C5-N6-C7 0°; C5-N6-C7-O8 0°; N6-C7-C9-N10 0°; N15-C16-N17-C18 1°; hydrogen bond N17-H···N21 2.29 Å | 0.091 |
| 3 | C1-S2-C3-N4 0°; N4-C5-N6-C7 -2°; C5-N6-C7-O8 -2°; N6-C7-C9-N10 0°; N15-C16-N17-C18 67° | 0.120 |
| 4 | C1-S2-C3-N4 0°; N4-C5-N6-C7 1°; C5-N6-C7-O8 1°; N6-C7-C9-N10 -1°; N15-C16-N17-C18 -59° | 0.120 |
| 5 | C1-S2-C3-N4 -3°; N4-C5-N6-C7 21°; C5-N6-C7-O8 -160°; N6-C7-C9-N10 40°; N15-C16-N17-C18 -49° | 0.238 |

C#C[C@@H]1CC[C@@H]1N[C@@H](c1cc(F)co1)[N+](=O)[O-]

| conformer | shape | ΔE (eV) |
| --- | --- | --- |
| 1 | C5-C6-N7-C8 74°; C6-N7-C8-C9 175°; N7-C8-C9-C10 -10°; N7-C8-N15-O16 127° | 0.000 |
| 2 | C5-C6-N7-C8 79°; C6-N7-C8-C9 177°; N7-C8-C9-C10 -143°; N7-C8-N15-O16 139° | 0.017 |
| 3 | C5-C6-N7-C8 178°; C6-N7-C8-C9 176°; N7-C8-C9-C10 -138°; N7-C8-N15-O16 -28° | 0.033 |
| 4 | C5-C6-N7-C8 -169°; C6-N7-C8-C9 179°; N7-C8-C9-C10 -139°; N7-C8-N15-O16 149° | 0.053 |
| 5 | C5-C6-N7-C8 161°; C6-N7-C8-C9 -56°; N7-C8-C9-C10 104°; N7-C8-N15-O16 121° | 0.079 |